## Conformers, computed (isolated molecules, atoms numbered as in the SMILES, hydrogens last, machine-learned potential, ±0.1 kcal/mol)

### O=CC1(S[C@@H]2CCCC[C@@H]2[N+](=O)[O-])CC1

{"conformer": "1", "shape": "O1-C2-C3-S4 -175°; C2-C3-S4-C5 85°; C3-S4-C5-C6 -99°; C9-C10-N11-O12 178°; S4 on C5 axial; N11 on C10 equatorial", "energy_above_the_lowest_kcal_per_mol": 0.00}
{"conformer": "2", "shape": "O1-C2-C3-S4 -172°; C2-C3-S4-C5 70°; C3-S4-C5-C6 -162°; C9-C10-N11-O12 107°; S4 on C5 equatorial; N11 on C10 axial", "energy_above_the_lowest_kcal_per_mol": 0.80}
{"conformer": "3", "shape": "O1-C2-C3-S4 -173°; C2-C3-S4-C5 86°; C3-S4-C5-C6 -55°; C9-C10-N11-O12 112°; S4 on C5 equatorial; N11 on C10 axial", "energy_above_the_lowest_kcal_per_mol": 2.56}

### O=CC1(S[C@@H]2CCCC[C@H]2[N+](=O)[O-])CC1

{"conformer": "1", "shape": "O1-C2-C3-S4 168°; C2-C3-S4-C5 -79°; C3-S4-C5-C6 57°; C9-C10-N11-O12 67°; S4 on C5 equatorial; N11 on C10 equatorial", "energy_above_the_lowest_kcal_per_mol": 0.00}
{"conformer": "2", "shape": "O1-C2-C3-S4 -173°; C2-C3-S4-C5 85°; C3-S4-C5-C6 -95°; C9-C10-N11-O12 74°; S4 on C5 equatorial; N11 on C10 equatorial", "energy_above_the_lowest_kcal_per_mol": 0.34}
{"conformer": "3", "shape": "O1-C2-C3-S4 -165°; C2-C3-S4-C5 75°; C3-S4-C5-C6 54°; C9-C10-N11-O12 -111°; S4 on C5 equatorial; N11 on C10 equatorial", "energy_above_the_lowest_kcal_per_mol": 1.00}
{"conformer": "4", "shape": "O1-C2-C3-S4 175°; C2-C3-S4-C5 -71°; C3-S4-C5-C6 -91°; C9-C10-N11-O12 -104°; S4 on C5 equatorial; N11 on C10 equatorial", "energy_above_the_lowest_kcal_per_mol": 1.13}
{"conformer": "5", "shape": "O1-C2-C3-S4 -175°; C2-C3-S4-C5 67°; C3-S4-C5-C6 -166°; C9-C10-N11-O12 167°; S4 on C5 axial; N11 on C10 axial", "energy_above_the_lowest_kcal_per_mol": 2.68}

### FC(F)(F)c1coc(S)n1

{"conformer": "1", "shape": "F1-C2-C5-C6 -1°; O7-C8-S9-H12 -180°", "energy_above_the_lowest_kcal_per_mol": 0.00}
{"conformer": "2", "shape": "F1-C2-C5-C6 0°; O7-C8-S9-H12 -3°", "energy_above_the_lowest_kcal_per_mol": 0.55}
{"conformer": "3", "shape": "F1-C2-C5-C6 -180°; O7-C8-S9-H12 -1°", "energy_above_the_lowest_kcal_per_mol": 2.58}

### COC(=O)[C@@H]1NC(=O)[C@H]1O

{"conformer": "1", "shape": "C1-O2-C3-O4 1°; O2-C3-C5-N6 179°; C7-C9-O10-H17 -59°", "energy_above_the_lowest_kcal_per_mol": 0.00}
{"conformer": "2", "shape": "C1-O2-C3-O4 0°; O2-C3-C5-N6 -48°; C7-C9-O10-H17 -61°", "energy_above_the_lowest_kcal_per_mol": 1.06}

### O=C1C[C@@H](C2CC2)CCN1[N+](=O)[O-]

{"conformer": "1", "shape": "C3-C4-C5-C6 -82°; C9-N10-N11-O12 165°", "energy_above_the_lowest_kcal_per_mol": 0.00}
{"conformer": "2", "shape": "C3-C4-C5-C6 -158°; C9-N10-N11-O12 -164°", "energy_above_the_lowest_kcal_per_mol": 0.63}
{"conformer": "3", "shape": "C3-C4-C5-C6 -51°; C9-N10-N11-O12 16°", "energy_above_the_lowest_kcal_per_mol": 1.60}
{"conformer": "4", "shape": "C3-C4-C5-C6 47°; C9-N10-N11-O12 -14°", "energy_above_the_lowest_kcal_per_mol": 1.69}
{"conformer": "5", "shape": "C3-C4-C5-C6 -153°; C9-N10-N11-O12 15°", "energy_above_the_lowest_kcal_per_mol": 3.09}

### Cc1ccc(C(C)C)[nH]1

{"conformer": "1", "shape": "C4-C5-C6-C7 118°", "energy_above_the_lowest_kcal_per_mol": 0.00}
{"conformer": "2", "shape": "C4-C5-C6-C7 62°", "energy_above_the_lowest_kcal_per_mol": 0.61}